A distorted molecule: computed positions (Å), relaxed positions (Å), forces (eV/Å, ±0.009) and work on the way back, half of force times distance (eV); atoms in the order of the SMILES, hydrogens last

**[O-][N+]#CCCl**

atom x y z x0 y0 z0 Fx Fy Fz work
O1 -0.76 -2.08 -1.81 -0.74 -2.14 -1.77 1.08 2.11 2.17 -0.01
N2 -0.33 -1.21 -0.98 -0.33 -1.27 -1.03 -5.56 -11.30 -10.17 0.59
C3 0.04 -0.44 -0.34 0.12 -0.46 -0.33 5.21 9.23 9.02 0.16
C4 0.41 0.58 0.65 0.35 0.66 0.56 -4.79 3.36 -8.60 0.67
Cl5 -1.21 1.51 0.93 -1.18 1.50 0.97 0.95 -0.50 0.17 0.02
H6 0.74 0.38 1.49 0.78 0.32 1.50 2.84 -2.70 7.54 0.18
H7 1.00 1.37 0.19 1.00 1.39 0.11 0.28 -0.20 -0.13 0.00

Sum of the work: 1.61 eV. Energy above the relaxed shape: 1.45 eV